Conformers of C1CC[C@@H]2[C@@H]3CCCC[C@@H]3CCCC[C@H]2OC1 (calculated, isolated molecules, atoms numbered as in the SMILES, hydrogens last, machine-learned potential, ±0.4 kJ/mol)

conformer: shape, energy above the lowest (kJ/mol)
1: C4 on C5 equatorial; C11 on C10 axial, 0.00
2: C4 on C5 equatorial; C11 on C10 axial, 3.97
3: C4 on C5 equatorial; C11 on C10 axial, 17.04
4: differs in other angles, 26.36
5: differs in other angles, 29.10